# Calculated heats of reaction (gas phase, 298.15 K, machine-learned potential, ±0.03 eV)

reaction,type,ΔH (eV)
C#Cc1nc(C(C)(C)C)c[nH]1 + ClCl (chlorine) = C#Cc1nc(C(C)(C)C)c(Cl)[nH]1 + Cl (hydrogen chloride),chlorination of the aromatic ring,-1.060
C#Cc1nc(C(C)(C)C)c[nH]1 + ClCl (chlorine) = C#Cc1nc(C(C)(C)CCl)c[nH]1 + Cl (hydrogen chloride),chlorination of a saturated carbon,-1.269